Isomers of C16H23N3O2, computed (gas phase, 298.15 K, from a machine-learned potential, ±0.013 eV)

isomer	enthalpy above the lowest of these (eV)
CC(C)(C)[C@@H]1CCC[C@H](C#Cc2ccnnc2CO)ON1	0.000
CC(C)(C)[C@@H]1CCC[C@@H](C#Cc2ccnnc2CO)ON1	0.036